**Isomers, computed (isolated molecules, 298.15 K, ±0.3 kcal/mol)**

C10H18O2

isomer,enthalpy above the lowest of these (kcal/mol)
CO[C@H]1C[C@@H](C(C)C)CCC1=O,0.3
CO[C@H]1C[C@H](C(C)C)CCC1=O,0.0

C14H18N4O3S2

isomer,enthalpy above the lowest of these (kcal/mol)
O=S(=O)(c1ccccc1)[C@H]1CCOCC[C@H]1SCc1nnn[nH]1,3.1
O=S(=O)(c1ccccc1)[C@H]1CCOCC[C@@H]1SCc1nnn[nH]1,0.0